## Enthalpies of homolysis (computed, gas phase, 298.15 K, some bonds left out, from a machine-learned potential, ±2 kJ/mol)

### CC#CCC(O)(C#N)C1CCC1

{"bond": "C-C", "radicals_formed": "[C]#CC + [CH2]C(O)(C#N)C1CCC1", "enthalpy_of_homolysis_kj_per_mol": 532}
{"bond": "C-C", "radicals_formed": "methyl radical ([CH3]) + [C]#CCC(O)(C#N)C1CCC1", "enthalpy_of_homolysis_kj_per_mol": 530}
{"bond": "C-C", "radicals_formed": "CC#CC[C](O)C1CCC1 + [C]#N", "enthalpy_of_homolysis_kj_per_mol": 475}
{"bond": "O-H", "radicals_formed": "CC#CCC([O])(C#N)C1CCC1 + hydrogen atom ([H])", "enthalpy_of_homolysis_kj_per_mol": 456}
{"bond": "C-H", "radicals_formed": "CC#CCC(O)(C#N)[C]1CCC1 + hydrogen atom ([H])", "enthalpy_of_homolysis_kj_per_mol": 420}
{"bond": "C-H", "radicals_formed": "CC#CCC(O)(C#N)C1C[CH]C1 + hydrogen atom ([H])", "enthalpy_of_homolysis_kj_per_mol": 420}
{"bond": "C-H", "radicals_formed": "CC#CCC(O)(C#N)C1[CH]CC1 + hydrogen atom ([H])", "enthalpy_of_homolysis_kj_per_mol": 420}
{"bond": "C-H", "radicals_formed": "[CH2]C#CCC(O)(C#N)C1CCC1 + hydrogen atom ([H])", "enthalpy_of_homolysis_kj_per_mol": 384}
{"bond": "C-H", "radicals_formed": "CC#C[CH]C(O)(C#N)C1CCC1 + hydrogen atom ([H])", "enthalpy_of_homolysis_kj_per_mol": 382}
{"bond": "C-O", "radicals_formed": "CC#CC[C](C#N)C1CCC1 + hydroxyl radical ([OH])", "enthalpy_of_homolysis_kj_per_mol": 365}
{"bond": "C-C", "radicals_formed": "CC#CC[C](O)C#N + [CH]1CCC1", "enthalpy_of_homolysis_kj_per_mol": 342}
{"bond": "C-C", "radicals_formed": "[CH2]C#CC + N#C[C](O)C1CCC1", "enthalpy_of_homolysis_kj_per_mol": 281}

### CC#CCC(O)(C#N)SC

{"bond": "C-C", "radicals_formed": "methyl radical ([CH3]) + [C]#CCC(O)(C#N)SC", "enthalpy_of_homolysis_kj_per_mol": 531}
{"bond": "C-C", "radicals_formed": "[C]#CC + [CH2]C(O)(C#N)SC", "enthalpy_of_homolysis_kj_per_mol": 528}
{"bond": "C-C", "radicals_formed": "CC#CC[C](O)SC + [C]#N", "enthalpy_of_homolysis_kj_per_mol": 456}
{"bond": "O-H", "radicals_formed": "CC#CCC([O])(C#N)SC + hydrogen atom ([H])", "enthalpy_of_homolysis_kj_per_mol": 431}
{"bond": "C-H", "radicals_formed": "[CH2]SC(O)(C#N)CC#CC + hydrogen atom ([H])", "enthalpy_of_homolysis_kj_per_mol": 403}
{"bond": "C-H", "radicals_formed": "[CH2]C#CCC(O)(C#N)SC + hydrogen atom ([H])", "enthalpy_of_homolysis_kj_per_mol": 383}
{"bond": "C-H", "radicals_formed": "CC#C[CH]C(O)(C#N)SC + hydrogen atom ([H])", "enthalpy_of_homolysis_kj_per_mol": 377}
{"bond": "C-O", "radicals_formed": "CC#CC[C](C#N)SC + hydroxyl radical ([OH])", "enthalpy_of_homolysis_kj_per_mol": 338}
{"bond": "C-S", "radicals_formed": "CC#CCC(O)([S])C#N + methyl radical ([CH3])", "enthalpy_of_homolysis_kj_per_mol": 327}
{"bond": "C-C", "radicals_formed": "[CH2]C#CC + CS[C](O)C#N", "enthalpy_of_homolysis_kj_per_mol": 275}
{"bond": "C-S", "radicals_formed": "CC#CC[C](O)C#N + C[S]", "enthalpy_of_homolysis_kj_per_mol": 255}

### CC(=O)C(O)(C#N)C[N+](=O)[O-]

{"bond": "O-H", "radicals_formed": "CC(=O)C([O])(C#N)C[N+](=O)[O-] + hydrogen atom ([H])", "enthalpy_of_homolysis_kj_per_mol": 451}
{"bond": "C-H", "radicals_formed": "CC(=O)C(O)(C#N)[CH][N+](=O)[O-] + hydrogen atom ([H])", "enthalpy_of_homolysis_kj_per_mol": 426}
{"bond": "C-H", "radicals_formed": "[CH2]C(=O)C(O)(C#N)C[N+](=O)[O-] + hydrogen atom ([H])", "enthalpy_of_homolysis_kj_per_mol": 409}
{"bond": "C-C", "radicals_formed": "CC(=O)[C](O)C[N+](=O)[O-] + [C]#N", "enthalpy_of_homolysis_kj_per_mol": 405}
{"bond": "C-C", "radicals_formed": "methyl radical ([CH3]) + N#CC(O)([C]=O)C[N+](=O)[O-]", "enthalpy_of_homolysis_kj_per_mol": 382}
{"bond": "C-O", "radicals_formed": "CC(=O)[C](C#N)C[N+](=O)[O-] + hydroxyl radical ([OH])", "enthalpy_of_homolysis_kj_per_mol": 343}
{"bond": "C-C", "radicals_formed": "acetyl radical (C[C]=O) + N#C[C](O)C[N+](=O)[O-]", "enthalpy_of_homolysis_kj_per_mol": 291}
{"bond": "C-C", "radicals_formed": "CC(=O)[C](O)C#N + [CH2][N+](=O)[O-]", "enthalpy_of_homolysis_kj_per_mol": 271}
{"bond": "C-N", "radicals_formed": "[CH2]C(O)(C#N)C(C)=O + O=[N+][O-]", "enthalpy_of_homolysis_kj_per_mol": 246}

### CC(=O)CC(O)(C#N)CC#N

{"bond": "C-C", "radicals_formed": "[CH2]C(O)(C#N)CC(C)=O + [C]#N", "enthalpy_of_homolysis_kj_per_mol": 505}
{"bond": "O-H", "radicals_formed": "CC(=O)CC([O])(C#N)CC#N + hydrogen atom ([H])", "enthalpy_of_homolysis_kj_per_mol": 469}
{"bond": "C-C", "radicals_formed": "CC(=O)C[C](O)CC#N + [C]#N", "enthalpy_of_homolysis_kj_per_mol": 456}
{"bond": "C-H", "radicals_formed": "CC(=O)[CH]C(O)(C#N)CC#N + hydrogen atom ([H])", "enthalpy_of_homolysis_kj_per_mol": 404}
{"bond": "C-H", "radicals_formed": "[CH2]C(=O)CC(O)(C#N)CC#N + hydrogen atom ([H])", "enthalpy_of_homolysis_kj_per_mol": 403}
{"bond": "C-H", "radicals_formed": "CC(=O)CC(O)(C#N)[CH]C#N + hydrogen atom ([H])", "enthalpy_of_homolysis_kj_per_mol": 399}
{"bond": "C-C", "radicals_formed": "methyl radical ([CH3]) + N#CCC(O)(C#N)C[C]=O", "enthalpy_of_homolysis_kj_per_mol": 370}
{"bond": "C-C", "radicals_formed": "acetyl radical (C[C]=O) + [CH2]C(O)(C#N)CC#N", "enthalpy_of_homolysis_kj_per_mol": 367}
{"bond": "C-O", "radicals_formed": "CC(=O)C[C](C#N)CC#N + hydroxyl radical ([OH])", "enthalpy_of_homolysis_kj_per_mol": 366}
{"bond": "C-C", "radicals_formed": "[CH2]C(C)=O + N#CC[C](O)C#N", "enthalpy_of_homolysis_kj_per_mol": 320}
{"bond": "C-C", "radicals_formed": "CC(=O)C[C](O)C#N + [CH2]C#N", "enthalpy_of_homolysis_kj_per_mol": 289}

### CC(=O)CCC(O)(C#N)C#N

{"bond": "O-H", "radicals_formed": "CC(=O)CCC([O])(C#N)C#N + hydrogen atom ([H])", "enthalpy_of_homolysis_kj_per_mol": 472}
{"bond": "C-H", "radicals_formed": "CC(=O)C[CH]C(O)(C#N)C#N + hydrogen atom ([H])", "enthalpy_of_homolysis_kj_per_mol": 418}
{"bond": "C-H", "radicals_formed": "[CH2]C(=O)CCC(O)(C#N)C#N + hydrogen atom ([H])", "enthalpy_of_homolysis_kj_per_mol": 404}
{"bond": "C-C", "radicals_formed": "CC(=O)CC[C](O)C#N + [C]#N", "enthalpy_of_homolysis_kj_per_mol": 402}
{"bond": "C-H", "radicals_formed": "CC(=O)[CH]CC(O)(C#N)C#N + hydrogen atom ([H])", "enthalpy_of_homolysis_kj_per_mol": 390}
{"bond": "C-C", "radicals_formed": "[CH2]C(C)=O + [CH2]C(O)(C#N)C#N", "enthalpy_of_homolysis_kj_per_mol": 381}
{"bond": "C-C", "radicals_formed": "methyl radical ([CH3]) + N#CC(O)(C#N)CC[C]=O", "enthalpy_of_homolysis_kj_per_mol": 371}
{"bond": "C-C", "radicals_formed": "acetyl radical (C[C]=O) + [CH2]CC(O)(C#N)C#N", "enthalpy_of_homolysis_kj_per_mol": 362}
{"bond": "C-O", "radicals_formed": "CC(=O)CC[C](C#N)C#N + hydroxyl radical ([OH])", "enthalpy_of_homolysis_kj_per_mol": 333}
{"bond": "C-C", "radicals_formed": "[CH2]CC(C)=O + N#C[C](O)C#N", "enthalpy_of_homolysis_kj_per_mol": 319}

### CC(=O)CCC(O)(C#N)S(C)(=O)=O

{"bond": "C-C", "radicals_formed": "CC(=O)CC[C](O)S(C)(=O)=O + [C]#N", "enthalpy_of_homolysis_kj_per_mol": 448}
{"bond": "C-H", "radicals_formed": "[CH2]S(=O)(=O)C(O)(C#N)CCC(C)=O + hydrogen atom ([H])", "enthalpy_of_homolysis_kj_per_mol": 442}
{"bond": "C-H", "radicals_formed": "CC(=O)C[CH]C(O)(C#N)S(C)(=O)=O + hydrogen atom ([H])", "enthalpy_of_homolysis_kj_per_mol": 419}
{"bond": "C-H", "radicals_formed": "[CH2]C(=O)CCC(O)(C#N)S(C)(=O)=O + hydrogen atom ([H])", "enthalpy_of_homolysis_kj_per_mol": 406}
{"bond": "C-H", "radicals_formed": "CC(=O)[CH]CC(O)(C#N)S(C)(=O)=O + hydrogen atom ([H])", "enthalpy_of_homolysis_kj_per_mol": 387}
{"bond": "C-C", "radicals_formed": "[CH2]C(C)=O + [CH2]C(O)(C#N)S(C)(=O)=O", "enthalpy_of_homolysis_kj_per_mol": 379}
{"bond": "C-C", "radicals_formed": "methyl radical ([CH3]) + CS(=O)(=O)C(O)(C#N)CC[C]=O", "enthalpy_of_homolysis_kj_per_mol": 373}
{"bond": "C-O", "radicals_formed": "CC(=O)CC[C](C#N)S(C)(=O)=O + hydroxyl radical ([OH])", "enthalpy_of_homolysis_kj_per_mol": 373}
{"bond": "C-C", "radicals_formed": "acetyl radical (C[C]=O) + [CH2]CC(O)(C#N)S(C)(=O)=O", "enthalpy_of_homolysis_kj_per_mol": 369}
{"bond": "C-C", "radicals_formed": "[CH2]CC(C)=O + CS(=O)(=O)[C](O)C#N", "enthalpy_of_homolysis_kj_per_mol": 352}
{"bond": "C-S", "radicals_formed": "CC(=O)CC[C](O)C#N + C[S](=O)=O", "enthalpy_of_homolysis_kj_per_mol": 232}